Acidities, calculated (gas phase, 298.15 K, machine-learned potential, ±0.5 kcal/mol):

CC(=O)c1cc(C=O)no1

ion formed: atom; deprotonation enthalpy (kcal/mol)
- [CH2-]C(=O)c1cc(C=O)no1: C; 347.9

C=CCNC(=O)NCS

- C=CCNC(=O)NC[S-]: S; 343.8
- C=CCNC(=O)[N-]CS: N; 350.8
- C=CC[N-]C(=O)NCS: N; 351.7

C=CC(Cc1ccccc1)OC(C)=O

- C=CC(Cc1ccccc1)OC([CH2-])=O: C; 366.0